**Geometry (computed, isolated molecules, Å, at the energy minimum)**

49
C17H29ClN2
H -1.664 0.661 -3.093
C -1.481 0.495 0.568
H 1.306 0.125 3.349
H 0.907 -2.435 -0.777
N -2.505 0.245 -0.453
C 0.475 0.052 2.646
C 2.347 -2.119 0.851
C 3.817 -2.499 1.064
H -1.822 0.038 1.495
C 2.288 -0.579 0.994
H 0.583 2.392 1.258
H 3.962 -3.570 0.913
C -0.128 -0.114 0.193
C 1.512 -2.872 1.885
Cl 0.916 2.026 -3.144
N -4.901 4.392 -1.041
H -4.127 0.209 -2.566
H 2.806 -0.174 0.118
H -5.904 1.841 -2.718
H 1.355 0.153 -1.349
H 1.840 1.925 0.101
H -3.381 0.055 0.016
H 2.156 -3.663 -0.645
C 0.272 0.194 -1.263
H 2.549 -2.079 -1.313
C -4.011 1.167 -2.073
C 0.988 0.240 1.210
C -1.606 1.502 -2.398
C -5.005 2.058 -2.161
H -0.278 -1.193 0.256
H 4.461 -1.968 0.362
C -0.202 1.536 -1.814
H -2.767 2.322 -0.793
H 2.182 1.933 1.825
C 1.960 -2.594 -0.552
H 1.751 -2.553 2.900
H -0.116 -0.582 -1.924
H 4.141 -2.251 2.076
H -1.781 2.417 -2.964
C 1.416 1.709 1.081
C -4.939 3.347 -1.541
H -0.240 0.832 2.909
C -2.717 1.377 -1.353
H 0.443 -2.735 1.725
H -0.009 -0.910 2.798
H 2.928 -0.315 1.843
H 1.720 -3.941 1.811
H -1.389 1.570 0.766
H -0.110 2.332 -1.078
SMILES: CC(C)(C)CC(C)(C)[C@H]1CN[C@H](/C=C\C#N)C[C@H](Cl)C1